Acidities, calculated (gas phase, 298.15 K, from a machine-learned potential, ±0.5 kcal/mol):

O=CCC=C[SiH3]

ion formed         atom  deprotonation enthalpy (kcal/mol)
O=C[CH-]C=C[SiH3]  C     339.1

O=CCC=Cc1ccc(Cl)cc1

ion formed               atom  deprotonation enthalpy (kcal/mol)
O=C[CH-]C=Cc1ccc(Cl)cc1  C     337.8